# Geometry and vibrations of O=C([C@H]1CCNC1)[C@H](CCCn1cnnc1)[C@@H]1CC[C@@H](CO)CC1, C18H30N4O2, calculated (isolated molecules, Å, at the energy minimum)

Frequencies (harmonic, cm-1): 18, 27, 31, 35, 47, 49, 52, 74, 93, 104, 121, 131, 178, 192, 195, 215, 232, 241, 245, 257, 268, 286, 298, 314, 338, 382, 400, 420, 460, 472, 522, 531, 583, 630, 638, 656, 663, 691, 719, 748, 777, 801, 804, 825, 844, 852, 859, 864, 870, 888, 910, 913, 928, 948, 956, 962, 968, 989, 998, 1005, 1015, 1027, 1036, 1043, 1070, 1078, 1083, 1087, 1096, 1098, 1108, 1117, 1126, 1134, 1151, 1155, 1177, 1195, 1208, 1214, 1220, 1223, 1243, 1246, 1256, 1259, 1270, 1283, 1289, 1299, 1313, 1321, 1324, 1330, 1334, 1340, 1342, 1349, 1351, 1355, 1369, 1380, 1387, 1392, 1394, 1399, 1409, 1415, 1424, 1433, 1458, 1485, 1488, 1489, 1492, 1493, 1493, 1496, 1502, 1503, 1508, 1513, 1516, 1524, 1567, 1738, 2987, 2992, 2997, 3001, 3004, 3016, 3020, 3029, 3034, 3040, 3044, 3045, 3049, 3050, 3062, 3069, 3070, 3074, 3083, 3085, 3099, 3104, 3111, 3115, 3117, 3131, 3262, 3271, 3504, 3862
Zero-point energy: 300.6 kcal/mol
Entropy at 298.15 K (vibrations below 60 cm^-1 counted as 60): 684.9 J/(mol K)
Rotational constants (GHz): 0.228, 0.151, 0.109

54
O=C([C@H]1CCNC1)[C@H](CCCn1cnnc1)[C@@H]1CC[C@@H](CO)CC1
H -1.476 -1.257 1.429
C -2.666 0.371 3.368
N 1.416 3.518 -1.848
C 0.274 4.380 -2.141
C -0.530 2.096 -1.773
C -1.057 0.118 -0.172
C 2.223 -1.856 -0.934
H 1.503 -3.727 -0.189
C -1.002 3.566 -1.817
C 1.262 -0.971 -0.148
H 3.176 -1.943 -0.415
C 0.271 -3.146 -1.843
O -0.154 2.214 0.564
H -1.106 1.453 -2.439
H 0.298 4.629 -3.203
H -0.382 0.050 1.858
H 0.404 -2.737 -2.851
C -1.289 -0.188 1.302
C -0.611 1.772 3.925
C 1.634 -3.245 -1.164
H 4.377 -4.811 -1.784
H -0.164 -4.141 -1.959
N 0.237 1.874 4.915
H 0.993 2.110 -3.321
H -1.640 -2.167 -1.586
H -2.010 0.051 -0.714
C -1.151 0.288 5.376
H 1.563 3.516 -0.845
H -3.544 0.921 3.709
C -2.463 0.593 1.878
H 0.341 5.306 -1.577
H -0.583 2.351 3.018
H 2.097 -5.090 -2.160
H 0.116 -0.460 -1.872
H 2.429 -1.396 -1.908
N -1.514 0.778 4.159
H 1.700 0.016 0.018
H -1.405 3.859 -0.850
C -0.560 1.544 -0.368
H -2.836 -0.687 3.571
H -3.387 0.295 1.378
H -1.669 -0.520 5.862
C 2.565 -4.117 -1.980
H -1.777 3.710 -2.568
H 1.105 -1.408 0.842
H 1.599 1.424 -1.811
C -0.080 -0.856 -0.868
H -2.334 1.659 1.687
N -0.111 0.920 5.851
O 3.781 -4.271 -1.263
H -0.886 -2.700 -0.090
C -0.683 -2.246 -1.063
C 0.958 2.195 -2.234
H 2.747 -3.642 -2.951